A distorted molecule, calculated positions (Å) and forces (eV/Å, ±0.009). Atoms in the order of the SMILES, hydrogens last

# [N-]=[N+]=N/C=C\C1CCC1

Energy above the relaxed shape: 2.98 eV

18
positions, forces
N -2.02 2.96 3.40 -1.61 2.70 2.68
N -1.70 2.35 2.54 1.39 -3.76 -1.60
N -1.22 1.40 1.83 -4.35 0.15 4.72
C -0.46 1.91 0.94 5.47 1.71 -6.05
C 0.18 1.09 0.08 0.95 1.98 -1.62
C 0.09 -0.32 -0.10 -0.61 -1.43 0.28
C 1.37 -1.21 -0.21 -8.59 -3.40 1.86
C 0.54 -2.18 -1.15 6.07 5.42 -4.63
C -0.28 -0.92 -1.47 -4.41 -3.44 3.66
H -0.12 2.97 0.79 -1.10 -0.90 0.86
H 0.78 1.59 -0.69 0.15 0.21 0.28
H -0.59 -0.63 0.69 -0.01 -0.93 -0.05
H 1.67 -1.58 0.65 1.95 -1.57 3.71
H 1.96 -0.72 -0.72 6.59 4.69 -4.95
H 1.26 -2.60 -1.95 -1.58 0.49 0.96
H 0.17 -2.89 -0.64 -3.23 -4.62 3.25
H -0.09 -0.33 -2.24 2.03 2.52 -3.74
H -1.39 -1.12 -1.63 0.91 0.17 0.39